**Calculated bond strengths (isolated molecules, 298.15 K, some bonds left out, ±0.5 kcal/mol)**

Cc1ccnnc1S:

bond,radicals formed,bond dissociation enthalpy (kcal/mol)
C-S,Cc1[c]nncc1 + sulfanyl radical ([SH]),86.4
S-H,Cc1ccnnc1[S] + hydrogen atom ([H]),87.8
C-H,[CH2]c1ccnnc1S + hydrogen atom ([H]),90.9
C-C,methyl radical ([CH3]) + Sc1[c]ccnn1,104.4
C-H,Cc1c[c]nnc1S + hydrogen atom ([H]),109.3
C-H,Cc1[c]cnnc1S + hydrogen atom ([H]),111.8

C=CC(Cl)NC=CP(C)C:

bond,radicals formed,bond dissociation enthalpy (kcal/mol)
C-N,C=C[CH]Cl + CP(C)C=C[NH],58.4
C-Cl,C=C[CH]NC=CP(C)C + chlorine atom ([Cl]),65.3
C-P,C=CC(Cl)NC=C[P]C + methyl radical ([CH3]),69.1
C-H,C=C[C](Cl)NC=CP(C)C + hydrogen atom ([H]),81.6
N-H,C=CC(Cl)[N]C=CP(C)C + hydrogen atom ([H]),86.9
C-P,[CH]=CNC(Cl)C=C + C[P]C,89.2
C-C,vinyl radical ([CH]=C) + CP(C)C=CN[CH]Cl,95.7
C-H,[CH2]P(C)C=CNC(Cl)C=C + hydrogen atom ([H]),97.9
C-N,C=CC([NH])Cl + [CH]=CP(C)C,103.5
C-H,C=CC(Cl)NC=[C]P(C)C + hydrogen atom ([H]),103.6
C-H,C=CC(Cl)N[C]=CP(C)C + hydrogen atom ([H]),107.7
C-H,C=[C]C(Cl)NC=CP(C)C + hydrogen atom ([H]),111.3
C-H,[CH]=CC(Cl)NC=CP(C)C + hydrogen atom ([H]),112.1

CC(C)Oc1nnsn1:

bond,radicals formed,bond dissociation enthalpy (kcal/mol)
C-C,methyl radical ([CH3]) + C[CH]Oc1nnsn1,90.0
C-H,C[C](C)Oc1nnsn1 + hydrogen atom ([H]),99.1
C-H,[CH2]C(C)Oc1nnsn1 + hydrogen atom ([H]),103.0
C-O,CC(C)[O] + [c]1nnsn1,111.6